Calculated electron affinities of radicals (gas phase, 298.15 K, ±0.4 kcal/mol)

radical: anion, electron affinity (kcal/mol)
- [O]CC(O)CC1CC1: [O-]CC(O)CC1CC1, 54.9
- [O]C(CO)CC1CC1: [O-]C(CO)CC1CC1, 57.7
- [O]C(CO)CCO: [O-]C(CO)CCO, 63.9
- [O]CC(O)CCO: [O-]CC(O)CCO, 69.8